## Bond dissociation enthalpy by substituent, calculated (gas phase, 298.15 K, ±0.6 kcal/mol)

| substituent | molecule | product | bond dissociation enthalpy (kcal/mol) |
| --- | --- | --- | --- |
| mercapto | NC(=O)N1CCN(S)CC1 | NC(=O)N1[CH]CN(S)CC1 + [H] | 92.4 |
| benzyl | NC(=O)N1CCN(Cc2ccccc2)CC1 | NC(=O)N1[CH]CN(Cc2ccccc2)CC1 + [H] | 92.7 |
| H | NC(=O)N1CCNCC1 | NC(=O)N1[CH]CNCC1 + [H] | 92.7 |
| tert-butyl | CC(C)(C)N1CCN(C(N)=O)CC1 | CC(C)(C)N1C[CH]N(C(N)=O)CC1 + [H] | 92.9 |
| carbamoyl | NC(=O)N1CCN(C(N)=O)CC1 | NC(=O)N1[CH]CN(C(N)=O)CC1 + [H] | 93.3 |
| isopropyl | CC(C)N1CCN(C(N)=O)CC1 | CC(C)N1C[CH]N(C(N)=O)CC1 + [H] | 93.3 |
| aminomethyl | NCN1CCN(C(N)=O)CC1 | NCN1C[CH]N(C(N)=O)CC1 + [H] | 93.3 |
| acetyl | CC(=O)N1CCN(C(N)=O)CC1 | CC(=O)N1C[CH]N(C(N)=O)CC1 + [H] | 93.4 |
| dimethylamino | CN(C)N1CCN(C(N)=O)CC1 | CN(C)N1C[CH]N(C(N)=O)CC1 + [H] | 94.3 |
| formyl | NC(=O)N1CCN(C=O)CC1 | NC(=O)N1[CH]CN(C=O)CC1 + [H] | 94.5 |
| trifluoromethyl | NC(=O)N1CCN(C(F)(F)F)CC1 | NC(=O)N1[CH]CN(C(F)(F)F)CC1 + [H] | 94.6 |
| ethyl | CCN1CCN(C(N)=O)CC1 | CCN1C[CH]N(C(N)=O)CC1 + [H] | 96.5 |